Calculated geometry of CN(C)CO[C@H]1CC[C@H](CN)[C@@]1(Cl)Br, C9H18BrClN2O (isolated molecules, Å, at the energy minimum):

32
CN(C)CO[C@H]1CC[C@H](CN)[C@@]1(Cl)Br
H -2.034 -0.657 1.389
C 1.503 0.772 0.101
N -0.467 -1.300 2.569
H 0.353 2.757 -3.092
Cl -0.498 3.079 -0.436
H 1.867 1.643 0.641
H 1.266 -2.134 1.762
C -0.645 1.331 -0.781
C 0.201 0.935 -1.986
H 2.248 0.216 -1.900
H -0.073 -0.106 -2.180
C -1.144 -1.283 1.295
H 2.045 -0.100 0.459
H -2.173 -0.739 3.638
H 0.179 -3.323 2.506
H 1.139 -2.229 3.524
H 0.719 1.730 -5.158
H -0.302 0.956 1.353
H -1.447 -2.286 0.966
H -0.891 -1.482 4.599
C -1.415 -1.521 3.646
H -1.089 1.812 -3.457
C 1.633 0.976 -1.427
H -1.918 -2.497 3.574
C -0.016 1.743 -3.249
N 0.757 1.142 -4.336
C 0.010 0.570 0.385
C 0.584 -2.303 2.591
Br -2.524 0.909 -1.021
O -0.299 -0.807 0.274
H 2.083 1.942 -1.652
H 0.348 0.255 -4.600

Rotational constants (GHz): 0.652, 0.311, 0.266